**Reaction enthalpies from bond strengths (calculated, isolated molecules, 298.15 K, bond dissociation enthalpies in kJ/mol, from a machine-learned potential, ±2 kJ/mol)**

c1ccc(ON2CCCO2)cc1 + hydrogen fluoride (F) -> fluorobenzene (Fc1ccccc1) + ON1CCCO1
Broken: C-O in c1ccc(ON2CCCO2)cc1 309.3, F-H in hydrogen fluoride (F) 570.3
Formed: C-F in fluorobenzene (Fc1ccccc1) 529.5, O-H in ON1CCCO1 325.3
ΔH = 879.6 - 854.8 = 24.8 kJ/mol

C#CC1CCNCC1 + chlorine (ClCl) -> C#CC1CCNCC1Cl + hydrogen chloride (Cl)
Broken: C-H in C#CC1CCNCC1 421.8, Cl-Cl in chlorine (ClCl) 242.0
Formed: C-Cl in C#CC1CCNCC1Cl 362.1, H-Cl in hydrogen chloride (Cl) 431.1
ΔH = 663.8 - 793.2 = -129.4 kJ/mol

CC(C)c1ccc(N(C)C)nn1 + chlorine (ClCl) -> CC(CCl)c1ccc(N(C)C)nn1 + hydrogen chloride (Cl)
Broken: C-H in CC(C)c1ccc(N(C)C)nn1 424.3, Cl-Cl in chlorine (ClCl) 242.0
Formed: C-Cl in CC(CCl)c1ccc(N(C)C)nn1 359.2, H-Cl in hydrogen chloride (Cl) 431.1
ΔH = 666.3 - 790.3 = -124.0 kJ/mol

CC(=S)C1CO1 + hydrogen peroxide (OO) -> water (O) + OCC(=S)C1CO1
Broken: H-C in CC(=S)C1CO1 350.9, O-O in hydrogen peroxide (OO) 209.5
Formed: H-O in water (O) 496.4, C-O in OCC(=S)C1CO1 324.9
ΔH = 560.4 - 821.3 = -260.9 kJ/mol